## Computed reaction thermochemistry (isolated molecules, 298.15 K, ±0.8 kcal/mol)

| reaction | heat of reaction (kcal/mol) |
| --- | --- |
| CSc1cccc(NC(=O)CC(N)=O)c1 + ClCl → CSc1ccc(Cl)c(NC(=O)CC(N)=O)c1 + Cl | -28.9 |
| CSc1cccc(NC(=O)CC(N)=O)c1 + O[N+](=O)[O-] → CSc1cc(NC(=O)CC(N)=O)ccc1[N+](=O)[O-] + O | -25.2 |
| CSc1cccc(NC(=O)CCO)c1 → CSc1cccc(NC(=O)CC=O)c1 + [H][H] | 19.0 |
| CSc1cccc(NC(=O)CCO)c1 + O → CSc1cccc(N)c1 + O=C(O)CCO | 3.7 |